**Computed bond dissociation enthalpies (isolated molecules, 298.15 K, from a machine-learned potential, ±2 kJ/mol)**

CC(C)c1cccc2cc(-c3ccccc3)[nH]c12

bond: radicals formed; bond dissociation enthalpy (kJ/mol)
C-C: [CH3] + C[CH]c1cccc2cc(-c3ccccc3)[nH]c12; 314.6
C-H: C[C](C)c1cccc2cc(-c3ccccc3)[nH]c12 + [H]; 362.7
N-H: CC(C)c1cccc2c1[N]C(c1ccccc1)=C2 + [H]; 372.0
C-H: [CH2]C(C)c1cccc2cc(-c3ccccc3)[nH]c12 + [H]; 419.1
C-C: C[CH]C + [c]1cccc2cc(-c3ccccc3)[nH]c12; 424.2
C-H: CC(C)c1cccc2cc(-c3[c]cccc3)[nH]c12 + [H]; 466.6
C-H: CC(C)c1[c]ccc2cc(-c3ccccc3)[nH]c12 + [H]; 467.4
C-H: CC(C)c1cccc2cc(-c3c[c]ccc3)[nH]c12 + [H]; 471.2
C-H: CC(C)c1c[c]cc2cc(-c3ccccc3)[nH]c12 + [H]; 472.4
C-H: CC(C)c1cccc2cc(-c3cc[c]cc3)[nH]c12 + [H]; 473.0
C-H: CC(C)c1cc[c]c2cc(-c3ccccc3)[nH]c12 + [H]; 474.1
C-H: CC(C)c1cccc2[c]c(-c3ccccc3)[nH]c12 + [H]; 500.1
C-C: CC(C)c1cccc2c[c][nH]c12 + [c]1ccccc1; 526.6

CC(C)c1cccc2cc(Br)[nH]c12

C-C: [CH3] + C[CH]c1cccc2cc(Br)[nH]c12; 315.0
C-Br: CC(C)c1cccc2c[c][nH]c12 + [Br]; 361.4
C-H: C[C](C)c1cccc2cc(Br)[nH]c12 + [H]; 363.1
N-H: CC(C)c1cccc2c1[N]C(Br)=C2 + [H]; 368.8
C-H: [CH2]C(C)c1cccc2cc(Br)[nH]c12 + [H]; 418.8
C-C: C[CH]C + Brc1cc2ccc[c]c2[nH]1; 425.1
C-H: CC(C)c1[c]ccc2cc(Br)[nH]c12 + [H]; 470.1
C-H: CC(C)c1c[c]cc2cc(Br)[nH]c12 + [H]; 472.3
C-H: CC(C)c1cc[c]c2cc(Br)[nH]c12 + [H]; 475.0
C-H: CC(C)c1cccc2[c]c(Br)[nH]c12 + [H]; 506.0

CC(C)c1cccc2cc(C#N)[nH]c12

C-C: [CH3] + C[CH]c1cccc2cc(C#N)[nH]c12; 313.7
C-H: C[C](C)c1cccc2cc(C#N)[nH]c12 + [H]; 361.7
N-H: CC(C)c1cccc2c1[N]C(C#N)=C2 + [H]; 383.5
C-H: [CH2]C(C)c1cccc2cc(C#N)[nH]c12 + [H]; 418.7
C-C: C[CH]C + N#Cc1cc2ccc[c]c2[nH]1; 426.7
C-H: CC(C)c1[c]ccc2cc(C#N)[nH]c12 + [H]; 470.3
C-H: CC(C)c1c[c]cc2cc(C#N)[nH]c12 + [H]; 473.4
C-H: CC(C)c1cc[c]c2cc(C#N)[nH]c12 + [H]; 476.2
C-H: CC(C)c1cccc2[c]c(C#N)[nH]c12 + [H]; 505.9
C-C: CC(C)c1cccc2c[c][nH]c12 + [C]#N; 583.4